Calculated conformers (gas phase, atoms numbered as in the SMILES, hydrogens last, from a machine-learned potential, ±0.1 kcal/mol)

**COCCC(=O)Br**

conformer	shape	energy above the lowest (kcal/mol)
1	C1-O2-C3-C4 -175°; O2-C3-C4-C5 55°; C3-C4-C5-O6 -123°	0.00
2	C1-O2-C3-C4 -175°; O2-C3-C4-C5 72°; C3-C4-C5-O6 12°	0.19
3	C1-O2-C3-C4 -180°; O2-C3-C4-C5 180°; C3-C4-C5-O6 0°	0.28
4	C1-O2-C3-C4 -69°; O2-C3-C4-C5 -51°; C3-C4-C5-O6 110°	1.18
5	C1-O2-C3-C4 -79°; O2-C3-C4-C5 -178°; C3-C4-C5-O6 0°	1.70

14
COCCC(=O)Br conformer 1, 0.00 kcal/mol
C 2.067 0.404 0.504
O 0.672 0.297 0.686
C 0.110 -0.677 -0.157
C -1.391 -0.617 0.026
C -1.942 0.762 -0.218
O -2.574 1.427 0.521
Br -1.548 1.424 -2.041
H 2.421 1.181 1.174
H 2.569 -0.538 0.746
H 2.306 0.678 -0.527
H 0.467 -1.678 0.110
H 0.379 -0.483 -1.200
H -1.661 -0.884 1.046
H -1.875 -1.299 -0.672

14
COCCC(=O)Br conformer 2, 0.19 kcal/mol
C 1.378 0.662 -1.665
O 0.200 0.194 -1.047
C 0.121 0.595 0.298
C -1.100 -0.065 0.894
C -0.900 -1.542 1.095
O 0.107 -2.155 1.038
Br -2.588 -2.444 1.562
H 1.377 0.289 -2.684
H 1.406 1.756 -1.680
H 2.266 0.293 -1.146
H 0.024 1.685 0.370
H 1.024 0.295 0.841
H -1.968 0.084 0.254
H -1.346 0.353 1.872

14
COCCC(=O)Br conformer 3, 0.28 kcal/mol
C -1.270 -1.571 1.360
O -0.167 -0.720 1.142
C -0.241 -0.093 -0.114
C 0.986 0.784 -0.241
C 1.019 1.504 -1.554
O 0.225 1.450 -2.428
Br 2.614 2.640 -1.731
H -1.312 -2.361 0.605
H -2.209 -1.011 1.334
H -1.145 -2.018 2.341
H -0.265 -0.836 -0.919
H -1.153 0.509 -0.195
H 1.899 0.196 -0.154
H 1.020 1.529 0.554

14
COCCC(=O)Br conformer 4, 1.18 kcal/mol
C 0.602 -0.924 -1.563
O 0.886 -0.950 -0.179
C -0.251 -0.785 0.630
C -0.834 0.627 0.557
C 0.233 1.658 0.788
O 0.693 2.406 -0.000
Br 0.872 1.666 2.652
H -0.169 -1.658 -1.817
H 1.523 -1.180 -2.076
H 0.280 0.066 -1.895
H 0.070 -0.994 1.647
H -1.035 -1.499 0.354
H -1.268 0.833 -0.420
H -1.602 0.734 1.322

**C#CCC(=O)NCF**

conformer	shape	energy above the lowest (kcal/mol)
1	C2-C3-C4-O5 -180°; C3-C4-N6-C7 -175°; C4-N6-C7-F8 92°	0.00
2	C2-C3-C4-O5 112°; C3-C4-N6-C7 -13°; C4-N6-C7-F8 -76°	2.90
3	C2-C3-C4-O5 116°; C3-C4-N6-C7 14°; C4-N6-C7-F8 92°	4.51
4	C2-C3-C4-O5 0°; C3-C4-N6-C7 14°; C4-N6-C7-F8 73°	4.74

14
C#CCC(=O)NCF conformer 1, 0.00 kcal/mol
C -0.693 2.287 -1.550
C -0.209 1.924 -0.508
C 0.366 1.437 0.740
C 0.461 -0.079 0.886
O 0.923 -0.568 1.893
N 0.024 -0.813 -0.179
C -0.037 -2.226 -0.123
F -1.286 -2.652 0.304
H -1.121 2.630 -2.460
H 1.376 1.824 0.871
H -0.217 1.790 1.590
H -0.408 -0.325 -0.945
H 0.698 -2.579 0.593
H 0.121 -2.648 -1.111

14
C#CCC(=O)NCF conformer 2, 2.90 kcal/mol
C 2.079 1.627 0.380
C 1.360 0.736 0.757
C 0.487 -0.353 1.187
C 0.145 -1.307 0.047
O 0.558 -2.443 0.022
N -0.646 -0.810 -0.960
C -1.367 0.402 -0.908
F -2.518 0.281 -0.131
H 2.724 2.407 0.060
H 0.983 -0.955 1.944
H -0.431 0.052 1.616
H -0.921 -1.504 -1.636
H -1.687 0.676 -1.909
H -0.767 1.192 -0.469

14
C#CCC(=O)NCF conformer 3, 4.51 kcal/mol
C 1.620 1.829 -0.724
C 1.188 1.140 0.164
C 0.657 0.288 1.223
C 0.285 -1.113 0.750
O 0.861 -2.091 1.169
N -0.778 -1.235 -0.112
C -1.420 -0.206 -0.835
F -0.862 -0.038 -2.093
H 2.002 2.428 -1.512
H 1.403 0.145 2.001
H -0.215 0.762 1.678
H -0.941 -2.185 -0.404
H -1.334 0.740 -0.311
H -2.464 -0.464 -0.994

14
C#CCC(=O)NCF conformer 4, 4.74 kcal/mol
C 0.513 -1.777 2.855
C 0.186 -1.100 1.916
C -0.234 -0.271 0.796
C 0.622 -0.487 -0.446
O 1.551 -1.254 -0.495
N 0.250 0.249 -1.554
C -0.641 1.341 -1.547
F -0.069 2.479 -0.978
H 0.813 -2.376 3.678
H -1.275 -0.490 0.547
H -0.190 0.785 1.070
H 0.913 0.185 -2.309
H -1.531 1.119 -0.966
H -0.909 1.596 -2.567